Proton affinities, calculated (isolated molecules, 298.15 K, machine-learned potential, ±3 kJ/mol)

CC(=O)CNC(=O)c1cccc(C=O)c1

ion formed: atom; proton affinity (kJ/mol)
CC(=O)CNC(=[OH+])c1cccc(C=O)c1: O; 898.0
CC(=O)CNC(=O)c1cccc(C=[OH+])c1: O; 839.7

CC(=O)CNC(=O)c1cccc(CO)c1

CC(=O)CNC(=[OH+])c1cccc(CO)c1: O; 927.7
CC(=O)CNC(=O)c1cccc(C[OH2+])c1: O; 838.7

CC(=O)CNC(=O)c1cccc(F)c1

CC(=O)CNC(=[OH+])c1cccc(F)c1: O; 900.0

CC(=O)CNC(=O)c1cccc(N(C)C)c1

CC(=O)CNC(=O)c1cccc([NH+](C)C)c1: N; 945.9
CC(=O)CNC(=[OH+])c1cccc(N(C)C)c1: O; 935.9

CC(=O)CNC(=O)c1cccc(N)c1

CC(=O)CNC(=[OH+])c1cccc(N)c1: O; 928.0
CC(=O)CNC(=O)c1cccc([NH3+])c1: N; 883.2

CC(=O)CNC(=O)c1cccc(NC(C)=O)c1

CC(=O)CNC(=[OH+])c1cccc(NC(C)=O)c1: O; 920.6
CC(=O)CNC(=O)c1cccc(NC(C)=[OH+])c1: O; 895.5